Calculated enthalpies of isomers (isolated molecules, 298.15 K)

C16H22F3N3O (±0.014 eV)

isomer	enthalpy above the lowest of these (eV)
Cc1cnc(C[C@@]2(OC(F)(F)F)CNC[C@@H]3CCCC[C@@H]32)nc1	0.000
Cc1cnc(C[C@@]2(OC(F)(F)F)CNC[C@H]3CCCC[C@H]32)nc1	0.038
Cc1cnc(C[C@@]2(OC(F)(F)F)CNC[C@H]3CCCC[C@@H]32)nc1	0.063
Cc1cnc(C[C@@]2(OC(F)(F)F)CNC[C@@H]3CCCC[C@H]32)nc1	0.115

C12H14O2S (±0.03 eV)

isomer	enthalpy above the lowest of these (eV)
CSC(=O)CCC(=O)Cc1ccccc1	0.000
CC(=O)O[C@@H]1C=CCC[C@H]1c1cccs1	0.340
CSc1cccc(/C=C/COC(C)=O)c1	0.449
COC(=O)c1cccc(/C=C/CSC)c1	0.461
COC(=O)[C@@H]1CCC=C[C@H]1c1cccs1	0.493
C=CCC(=O)SCc1ccc(OC)cc1	1.156
CS(=O)(=O)/C=C/C=C/Cc1ccccc1	1.502
C=CCc1cccc(/C=C/S(C)(=O)=O)c1	1.591
C[S@@](=O)C1=CCC[C@H]1Oc1ccccc1	1.810
C=CO[C@@H](/C=C\S)c1ccc(OC)cc1	2.264
COc1ccc(/C=C/C=C/[S@@](C)=O)cc1	2.292
C=C(CO/C=C/SC)Oc1ccccc1	2.312

C8H7FO2 (±0.02 eV)

isomer	enthalpy above the lowest of these (eV)
O=C(O)Cc1cccc(F)c1	0.000
O=C(OCF)c1ccccc1	0.280
COC(=O)c1cccc(F)c1	0.368
O=C(CF)Oc1ccccc1	0.732
O=C(CO)c1cccc(F)c1	0.763
O=C(CF)c1cccc(O)c1	0.850
O=Cc1cccc(OCF)c1	1.082
O=CCOc1cccc(F)c1	1.461

C8H14ClFO (±0.009 eV)

isomer	enthalpy above the lowest of these (eV)
O[C@@H]1CC[C@H](F)CC[C@@H](Cl)C1	0.000
O[C@@H]1CC[C@@H](F)CC[C@@H](Cl)C1	0.003
O[C@@H]1CC[C@@H](F)CC[C@H](Cl)C1	0.065
O[C@@H]1CC[C@H](F)CC[C@H](Cl)C1	0.148

C10H12OS (±0.01 eV)

isomer	enthalpy above the lowest of these (eV)
O[C@@H](/C=C/C1CC1)c1cccs1	0.000
O[C@@H](/C=C\C1CC1)c1cccs1	0.048

C4H7NO3 (±0.008 eV)

isomer	enthalpy above the lowest of these (eV)
N[C@@H]1C[C@H](O)OC1=O	0.000
N[C@@H]1C[C@@H](O)OC1=O	0.012

C11H21F2N3O3S (±0.013 eV)

isomer	enthalpy above the lowest of these (eV)
CC(=O)[C@@]1(N(C)C)[C@@](O)(C(F)F)[C@](N)(CN)O[C@@]1(C)S	0.000
CC(=O)[C@@]1(N(C)C)[C@@](O)(C(F)F)[C@@](N)(CN)O[C@]1(C)S	0.028
CC(=O)[C@@]1(N(C)C)[C@@](O)(C(F)F)[C@](N)(CN)O[C@]1(C)S	0.046
CC(=O)[C@@]1(N(C)C)[C@](O)(C(F)F)[C@@](N)(CN)O[C@@]1(C)S	0.140

C13H13NO2 (±0.03 eV)

isomer	enthalpy above the lowest of these (eV)
CCc1ccc2ccc(OC(C)=O)nc2c1	0.000
CCc1ccc2ccc(C(=O)OC)nc2c1	0.258
CC#CCC(=O)/N=C/c1ccc(OC)cc1	3.004